Bond strengths, computed (gas phase, 298.15 K, from a machine-learned potential, ±0.5 kcal/mol):

Cn1nnnc1P(C)C:

bond	radicals formed	bond dissociation enthalpy (kcal/mol)
C-H	[CH2]P(C)c1nnnn1C + hydrogen atom ([H])	99.7
C-P	Cn1[c]nnn1 + C[P]C	96.7
C-H	[CH2]n1nnnc1P(C)C + hydrogen atom ([H])	96.2
C-N	methyl radical ([CH3]) + CP(C)C1=NN=N[N]1	88.8
C-P	C[P]c1nnnn1C + methyl radical ([CH3])	71.5

Cn1nnnc1S:

bond	radicals formed	bond dissociation enthalpy (kcal/mol)
C-H	[CH2]n1nnnc1S + hydrogen atom ([H])	96.5
C-S	Cn1[c]nnn1 + sulfanyl radical ([SH])	95.9
C-N	methyl radical ([CH3]) + SC1=NN=N[N]1	87.9
S-H	Cn1nnnc1[S] + hydrogen atom ([H])	82.7

Cn1nnnc1[N+](=O)[O-]:

bond	radicals formed	bond dissociation enthalpy (kcal/mol)
C-N	methyl radical ([CH3]) + O=[N+]([O-])C1=NN=N[N]1	101.9
C-H	[CH2]n1nnnc1[N+](=O)[O-] + hydrogen atom ([H])	97.5
C-N	Cn1[c]nnn1 + O=[N+][O-]	69.1

FC#CC1CCCCC2CCNC2(C(F)F)N1:

bond	radicals formed	bond dissociation enthalpy (kcal/mol)
C-F	fluorine atom ([F]) + [C]#CC1CCCCC2CCNC2(C(F)F)N1	128.4
C-F	FC#CC1CCCCC2CCNC2([CH]F)N1 + fluorine atom ([F])	120.9
C-C	[C]#CF + FC(F)C12N[CH]CCCCC1CCN2	117.0
C-H	FC#CC1CCCCC2CCNC2([C](F)F)N1 + hydrogen atom ([H])	102.3
C-H	FC#CC1[CH]CCCC2CCNC2(C(F)F)N1 + hydrogen atom ([H])	100.1
C-H	FC#CC1CCCCC2[CH]CNC2(C(F)F)N1 + hydrogen atom ([H])	98.6
N-H	FC#CC1CCCCC2CCNC2(C(F)F)[N]1 + hydrogen atom ([H])	97.7
C-H	FC#CC1CCC[CH]C2CCNC2(C(F)F)N1 + hydrogen atom ([H])	96.6
N-H	FC#CC1CCCCC2CC[N]C2(C(F)F)N1 + hydrogen atom ([H])	96.6
C-H	FC#CC1CC[CH]CC2CCNC2(C(F)F)N1 + hydrogen atom ([H])	96.5
C-H	FC#CC1C[CH]CCC2CCNC2(C(F)F)N1 + hydrogen atom ([H])	95.8
C-H	FC#CC1CCCCC2C[CH]NC2(C(F)F)N1 + hydrogen atom ([H])	92.1
C-H	FC#CC1CCCC[C]2CCNC2(C(F)F)N1 + hydrogen atom ([H])	91.9
C-C	FC#CC1CCCCC2CCN[C]2N1 + F[CH]F	85.2
C-H	FC#C[C]1CCCCC2CCNC2(C(F)F)N1 + hydrogen atom ([H])	82.8

FC#Cn1nnc(Cl)n1:

bond	radicals formed	bond dissociation enthalpy (kcal/mol)
C-F	fluorine atom ([F]) + [C]#Cn1nnc(Cl)n1	125.8
C-N	[C]#CF + ClC1=N[N]N=N1	114.2
C-Cl	FC#Cn1n[c]nn1 + chlorine atom ([Cl])	101.0

FC(Cl)SC1NCC(Cl)CS1:

bond	radicals formed	bond dissociation enthalpy (kcal/mol)
C-F	fluorine atom ([F]) + Cl[CH]SC1NCC(Cl)CS1	105.8
C-H	FC(Cl)SC1NC[C](Cl)CS1 + hydrogen atom ([H])	98.7
N-H	FC(Cl)SC1[N]CC(Cl)CS1 + hydrogen atom ([H])	97.7
C-H	F[C](Cl)SC1NCC(Cl)CS1 + hydrogen atom ([H])	96.3
C-H	FC(Cl)SC1N[CH]C(Cl)CS1 + hydrogen atom ([H])	95.2
C-H	FC(Cl)SC1NCC(Cl)[CH]S1 + hydrogen atom ([H])	94.9
C-H	FC(Cl)S[C]1NCC(Cl)CS1 + hydrogen atom ([H])	87.9
C-Cl	FC(Cl)SC1NC[CH]CS1 + chlorine atom ([Cl])	85.5
C-Cl	F[CH]SC1NCC(Cl)CS1 + chlorine atom ([Cl])	80.6
C-S	F[CH]Cl + [S]C1NCC(Cl)CS1	70.8
C-S	FC([S])Cl + ClC1CN[CH]SC1	69.3

FC(F)(Br)c1nnon1:

bond	radicals formed	bond dissociation enthalpy (kcal/mol)
C-C	F[C](F)Br + [c]1nnon1	107.3
C-F	fluorine atom ([F]) + F[C](Br)c1nnon1	107.0
C-Br	F[C](F)c1nnon1 + bromine atom ([Br])	62.4

FC(F)(CCC1CCCC2CCCC21)c1nnn[nH]1:

bond	radicals formed	bond dissociation enthalpy (kcal/mol)
N-H	FC(F)(CCC1CCCC2CCCC21)C1=NN=N[N]1 + hydrogen atom ([H])	113.8
C-C	F[C](F)CCC1CCCC2CCCC21 + [c]1nnn[nH]1	113.1
C-F	fluorine atom ([F]) + F[C](CCC1CCCC2CCCC21)c1nnn[nH]1	110.1
C-H	FC(F)([CH]CC1CCCC2CCCC12)c1nnn[nH]1 + hydrogen atom ([H])	101.0
C-H	FC(F)(CCC1C[CH]CC2CCCC21)c1nnn[nH]1 + hydrogen atom ([H])	99.1
C-H	FC(F)(CCC1[CH]CCC2CCCC12)c1nnn[nH]1 + hydrogen atom ([H])	98.9
C-H	FC(F)(CCC1CC[CH]C2CCCC21)c1nnn[nH]1 + hydrogen atom ([H])	98.8
C-H	FC(F)(C[CH]C1CCCC2CCCC12)c1nnn[nH]1 + hydrogen atom ([H])	97.9
C-H	FC(F)(CCC1CCCC2[CH]CCC21)c1nnn[nH]1 + hydrogen atom ([H])	97.2
C-H	FC(F)(CC[C]1CCCC2CCCC12)c1nnn[nH]1 + hydrogen atom ([H])	97.1
C-H	FC(F)(CCC1CCCC2CC[CH]C21)c1nnn[nH]1 + hydrogen atom ([H])	96.5
C-H	FC(F)(CCC1CCCC2C[CH]CC21)c1nnn[nH]1 + hydrogen atom ([H])	96.1
C-H	FC(F)(CCC1CCCC2CCC[C]21)c1nnn[nH]1 + hydrogen atom ([H])	95.1
C-C	F[C](F)c1nnn[nH]1 + [CH2]CC1CCCC2CCCC12	95.1
C-H	FC(F)(CCC1CCC[C]2CCCC21)c1nnn[nH]1 + hydrogen atom ([H])	94.6
C-C	[CH2]C(F)(F)c1nnn[nH]1 + [CH2]C1CCCC2CCCC12	92.9
C-C	[CH2]CC(F)(F)c1nnn[nH]1 + [CH]1CCCC2CCCC12	89.3